Conformers, computed (isolated molecules, atoms numbered as in the SMILES, hydrogens last, ±0.1 kcal/mol)

CC(C)CC(=O)/C=C(/O)c1ccc([N+](=O)[O-])cc1:

conformer	shape	energy above the lowest (kcal/mol)
1	C1-C2-C4-C5 -167°; C2-C4-C5-O6 10°; C4-C5-C7-C8 -180°; C7-C8-O9-H29 4°; C7-C8-C10-C11 -137°	0.00
2	C1-C2-C4-C5 -70°; C2-C4-C5-O6 -10°; C4-C5-C7-C8 178°; C7-C8-O9-H29 -171°; C7-C8-C10-C11 -127°	0.03
3	C1-C2-C4-C5 -180°; C2-C4-C5-O6 -109°; C4-C5-C7-C8 -171°; C7-C8-O9-H29 172°; C7-C8-C10-C11 -58°	0.40
4	C1-C2-C4-C5 -65°; C2-C4-C5-O6 -42°; C4-C5-C7-C8 26°; C7-C8-O9-H29 6°; C7-C8-C10-C11 48°	0.90

CC(C)CC(=O)/C=C(\O)c1ccc([N+](=O)[O-])cc1:

conformer	shape	energy above the lowest (kcal/mol)
1	C1-C2-C4-C5 170°; C2-C4-C5-O6 -23°; C4-C5-C7-C8 178°; C7-C8-O9-H29 0°; C7-C8-C10-C11 -20°; hydrogen bond O9-H···O6 1.62 Å	0.00
2	C1-C2-C4-C5 -60°; C2-C4-C5-O6 109°; C4-C5-C7-C8 179°; C7-C8-O9-H29 0°; C7-C8-C10-C11 -15°; hydrogen bond O9-H···O6 1.62 Å	0.05
3	C1-C2-C4-C5 -65°; C2-C4-C5-O6 -44°; C4-C5-C7-C8 179°; C7-C8-O9-H29 0°; C7-C8-C10-C11 162°; hydrogen bond O9-H···O6 1.60 Å	0.06
4	C1-C2-C4-C5 173°; C2-C4-C5-O6 -48°; C4-C5-C7-C8 179°; C7-C8-O9-H29 0°; C7-C8-C10-C11 19°; hydrogen bond O9-H···O6 1.60 Å	0.06

C/C(O)=C/C(=O)CC(C)C:

conformer	shape	energy above the lowest (kcal/mol)
1	C1-C2-O3-H14 -180°; C2-C4-C5-O6 0°; C4-C5-C7-C8 159°; C5-C7-C8-C9 -67°; hydrogen bond O3-H···O6 1.64 Å	0.00
2	C1-C2-O3-H14 -180°; C2-C4-C5-O6 -1°; C4-C5-C7-C8 -71°; C5-C7-C8-C9 177°; hydrogen bond O3-H···O6 1.64 Å	0.12
3	C1-C2-O3-H14 -180°; C2-C4-C5-O6 0°; C4-C5-C7-C8 -99°; C5-C7-C8-C9 60°; hydrogen bond O3-H···O6 1.63 Å	1.12

C/C(O)=C\C(=O)CC=O:

conformer	shape	energy above the lowest (kcal/mol)
1	C1-C2-O3-H13 180°; C2-C4-C5-O6 -1°; C4-C5-C7-C8 117°; C5-C7-C8-O9 -132°	0.00
2	C1-C2-O3-H13 -178°; C2-C4-C5-O6 7°; C4-C5-C7-C8 -107°; C5-C7-C8-O9 128°	0.03
3	C1-C2-O3-H13 -180°; C2-C4-C5-O6 2°; C4-C5-C7-C8 -176°; C5-C7-C8-O9 -130°	0.40
4	C1-C2-O3-H13 1°; C2-C4-C5-O6 1°; C4-C5-C7-C8 -179°; C5-C7-C8-O9 -128°	1.00
5	C1-C2-O3-H13 177°; C2-C4-C5-O6 -4°; C4-C5-C7-C8 66°; C5-C7-C8-O9 -10°	1.08

17
C/C(O)=C\C(=O)CC=O conformer 1, 0.00 kcal/mol
C -1.896 -1.261 -1.188
C -1.053 -1.421 0.024
O -1.260 -2.624 0.601
C -0.179 -0.534 0.549
C 0.123 0.793 0.016
O -0.356 1.283 -0.995
C 1.154 1.601 0.791
C 2.359 1.848 -0.087
O 3.494 1.654 0.273
H -1.701 -0.316 -1.676
H -1.694 -2.090 -1.865
H -2.944 -1.327 -0.897
H -0.702 -2.707 1.380
H 0.352 -0.819 1.450
H 0.699 2.570 1.003
H 1.476 1.133 1.718
H 2.129 2.216 -1.099

17
C/C(O)=C\C(=O)CC=O conformer 2, 0.03 kcal/mol
C -2.214 0.777 0.994
C -0.767 0.855 1.330
O -0.547 1.657 2.393
C 0.250 0.230 0.696
C 0.083 -0.629 -0.470
O -0.963 -0.785 -1.079
C 1.338 -1.327 -0.975
C 1.777 -0.668 -2.262
O 2.894 -0.260 -2.457
H -2.447 1.499 0.212
H -2.796 1.020 1.879
H -2.470 -0.204 0.610
H 0.399 1.714 2.560
H 1.258 0.364 1.070
H 1.055 -2.355 -1.209
H 2.161 -1.314 -0.266
H 0.987 -0.572 -3.025

17
C/C(O)=C\C(=O)CC=O conformer 3, 0.40 kcal/mol
C 0.620 -0.185 -2.495
C 0.565 0.907 -1.490
O 0.940 2.084 -2.036
C 0.206 0.818 -0.191
C -0.217 -0.399 0.504
O -0.278 -1.513 0.013
C -0.607 -0.194 1.959
C -0.935 -1.496 2.639
O -1.945 -1.673 3.276
H 0.047 0.115 -3.371
H 1.654 -0.320 -2.811
H 0.237 -1.110 -2.084
H 0.901 2.776 -1.369
H 0.220 1.725 0.403
H 0.232 0.275 2.484
H -1.458 0.484 2.031
H -0.182 -2.291 2.536

17
C/C(O)=C\C(=O)CC=O conformer 4, 1.00 kcal/mol
C -0.019 0.921 2.306
C 0.960 0.919 1.185
O 2.133 1.552 1.432
C 0.810 0.368 -0.035
C -0.368 -0.362 -0.504
O -1.391 -0.553 0.135
C -0.246 -0.911 -1.916
C -1.498 -1.623 -2.353
O -1.498 -2.742 -2.805
H -0.279 1.950 2.559
H 0.435 0.460 3.186
H -0.917 0.379 2.036
H 2.124 1.893 2.329
H 1.637 0.465 -0.725
H 0.606 -1.587 -1.987
H -0.057 -0.075 -2.597
H -2.434 -1.055 -2.246

C/C(O)=C/C(=O)CCCO:

conformer	shape	energy above the lowest (kcal/mol)
1	C1-C2-O3-H14 -180°; C2-C4-C5-O6 0°; C4-C5-C7-C8 -93°; C5-C7-C8-C9 -51°; C7-C8-C9-O10 -50°; hydrogen bond O3-H···O6 1.64 Å; hydrogen bond O10-H···O6 2.11 Å	0.00
2	C1-C2-O3-H14 -180°; C2-C4-C5-O6 -1°; C4-C5-C7-C8 167°; C5-C7-C8-C9 -71°; C7-C8-C9-O10 -61°; hydrogen bond O3-H···O6 1.65 Å	1.17

C/C(O)=C\C(=O)CCCO:

conformer	shape	energy above the lowest (kcal/mol)
1	C1-C2-O3-H14 -179°; C2-C4-C5-O6 -1°; C4-C5-C7-C8 177°; C5-C7-C8-C9 84°; C7-C8-C9-O10 -52°; hydrogen bond O10-H···O6 2.00 Å	0.00
2	C1-C2-O3-H14 0°; C2-C4-C5-O6 0°; C4-C5-C7-C8 -90°; C5-C7-C8-C9 -51°; C7-C8-C9-O10 -49°; hydrogen bond O10-H···O6 2.09 Å	0.65
3	C1-C2-O3-H14 -179°; C2-C4-C5-O6 -2°; C4-C5-C7-C8 -86°; C5-C7-C8-C9 -71°; C7-C8-C9-O10 70°; hydrogen bond O10-H···O6 2.03 Å	0.90
4	C1-C2-O3-H14 0°; C2-C4-C5-O6 1°; C4-C5-C7-C8 -169°; C5-C7-C8-C9 -73°; C7-C8-C9-O10 84°; hydrogen bond O10-H···O6 1.84 Å	0.95
5	C1-C2-O3-H14 0°; C2-C4-C5-O6 -1°; C4-C5-C7-C8 176°; C5-C7-C8-C9 -73°; C7-C8-C9-O10 -62°	1.90